A relaxed molecule: calculated positions (Å); atoms in the order of the SMILES, hydrogens last

18
C6H10O2
C -1.873 -1.822 -0.020
O -0.769 -1.812 -0.905
C 0.316 -1.153 -0.358
C 1.272 -0.548 -1.294
C 0.364 0.366 -0.485
C 0.964 1.111 0.643
C 0.305 2.408 1.029
O 1.934 0.679 1.236
H -2.211 -0.805 0.193
H -2.669 -2.373 -0.511
H -1.616 -2.314 0.921
H 0.692 -1.549 0.580
H 1.044 -0.635 -2.344
H 2.312 -0.542 -1.008
H -0.467 0.817 -1.010
H 0.820 2.849 1.875
H 0.322 3.094 0.182
H -0.743 2.231 1.278

Bonds of each atom but hydrogen, with their lengths:
C1: O2 1.415, H9 1.093, H10 1.085, H11 1.093
O2: C1 1.415, C3 1.382
C3: O2 1.382, C4 1.468, C5 1.525, H12 1.085
C4: C3 1.468, C5 1.521, H13 1.078, H14 1.079
C5: C3 1.525, C4 1.521, C6 1.479, H15 1.081
C6: C5 1.479, C7 1.505, O8 1.216
C7: C6 1.505, H16 1.084, H17 1.090, H18 1.092
O8: C6 1.216

Double bond: C6=O8

SMILES: CO[C@H]1C[C@@H]1C(C)=O